Computed bond dissociation enthalpies (gas phase, 298.15 K, machine-learned potential, ±1.8 kJ/mol):

C=CC(O)CC

bond	radicals formed	bond dissociation enthalpy (kJ/mol)
C-H	[CH]=CC(O)CC + hydrogen atom, [H]	465
C-H	C=[C]C(O)CC + hydrogen atom, [H]	457
O-H	C=CC([O])CC + hydrogen atom, [H]	446
C-H	[CH2]CC(O)C=C + hydrogen atom, [H]	425
C-H	C=CC(O)[CH]C + hydrogen atom, [H]	417
C-C	vinyl radical, [CH]=C + CC[CH]O	408
C-C	[CH2]C(O)C=C + methyl radical, [CH3]	380
C-O	C=C[CH]CC + hydroxyl radical, [OH]	343
C-H	C=C[C](O)CC + hydrogen atom, [H]	330
C-C	C=C[CH]O + ethyl radical, [CH2]C	296

C=CC(O)CS(C)(=O)=O

bond	radicals formed	bond dissociation enthalpy (kJ/mol)
C-H	[CH]=CC(O)CS(C)(=O)=O + hydrogen atom, [H]	467
C-H	C=[C]C(O)CS(C)(=O)=O + hydrogen atom, [H]	461
O-H	C=CC([O])CS(C)(=O)=O + hydrogen atom, [H]	457
C-H	[CH2]S(=O)(=O)CC(O)C=C + hydrogen atom, [H]	439
C-H	C=CC(O)[CH]S(C)(=O)=O + hydrogen atom, [H]	429
C-C	vinyl radical, [CH]=C + CS(=O)(=O)C[CH]O	393
C-O	C=C[CH]CS(C)(=O)=O + hydroxyl radical, [OH]	341
C-H	C=C[C](O)CS(C)(=O)=O + hydrogen atom, [H]	323
C-C	C=C[CH]O + [CH2]S(C)(=O)=O	316
C-S	[CH2]C(O)C=C + C[S](=O)=O	310
C-S	C=CC(O)C[S](=O)=O + methyl radical, [CH3]	302

C=CCC(C)O

bond	radicals formed	bond dissociation enthalpy (kJ/mol)
C-H	[CH]=CCC(C)O + hydrogen atom, [H]	466
C-H	C=[C]CC(C)O + hydrogen atom, [H]	451
O-H	C=CCC(C)[O] + hydrogen atom, [H]	451
C-H	[CH2]C(O)CC=C + hydrogen atom, [H]	430
C-C	vinyl radical, [CH]=C + [CH2]C(C)O	428
C-O	C=CC[CH]C + hydroxyl radical, [OH]	407
C-H	C=CC[C](C)O + hydrogen atom, [H]	393
C-H	C=C[CH]C(C)O + hydrogen atom, [H]	367
C-C	C=CC[CH]O + methyl radical, [CH3]	365
C-C	allyl radical, [CH2]C=C + C[CH]O	306